Reaction enthalpies from bond strengths, calculated (gas phase, 298.15 K, bond dissociation enthalpies in kJ/mol, ±2 kJ/mol)

C=CCOC(=O)C(C)O + ammonia (N) -> C=CCN + lactic acid (CC(O)C(=O)O)
Broken: C-O in C=CCOC(=O)C(C)O 319.6, N-H in ammonia (N) 448.6
Formed: C-N in C=CCN 297.2, O-H in lactic acid (CC(O)C(=O)O) 467.1
ΔH = 768.2 - 764.3 = 3.9 kJ/mol